Distorted molecules: calculated positions (Å) and forces (kcal/mol/Å, ±0.2); atoms in the order of the SMILES, hydrogens last

## C/C=C/C(=O)OO

Energy above the relaxed shape: 10.7 kcal/mol

atom x y z Fx Fy Fz
C1 -2.106 -1.043 0.569 -0.1 0.4 -0.1
C2 -0.952 -0.107 0.467 -0.1 -1.1 -0.6
C3 0.143 -0.337 -0.260 -1.3 0.4 0.9
C4 1.221 0.658 -0.292 -8.9 -1.3 4.1
O5 1.275 1.714 0.297 -6.9 -4.9 1.0
O6 2.217 0.244 -1.104 11.3 29.0 10.7
O7 3.225 1.298 -1.062 84.1 -138.9 -128.4
H8 -2.285 -1.311 1.610 -0.1 -0.1 0.0
H9 -1.937 -1.952 -0.003 0.0 -0.1 -0.1
H10 -3.015 -0.563 0.204 0.2 -0.1 0.3
H11 -1.003 0.825 1.018 0.2 0.4 0.2
H12 0.277 -1.236 -0.843 -0.1 -0.4 -0.1
H13 2.893 1.892 -0.530 -78.2 116.8 112.2

## C=C[C@H](N/C=C/CC#N)c1ccc(C#N)cc1

Energy above the relaxed shape: 138.8 kcal/mol

atom x y z Fx Fy Fz
C1 -3.480 1.403 -0.788 2.3 -62.1 -1.3
C2 -2.191 1.569 -0.428 -97.3 40.8 -39.1
C3 -1.360 0.563 0.004 110.3 -42.3 70.2
N4 -0.871 0.853 1.456 -137.3 134.5 -69.2
C5 -0.307 -0.138 2.086 -87.1 189.6 208.4
C6 0.100 -1.122 1.552 132.7 -221.3 166.8
C7 0.822 -2.306 2.702 -52.4 31.0 -41.9
C8 0.802 -1.944 4.094 0.8 19.6 -4.3
N9 0.805 -1.562 5.185 -2.1 -0.9 5.9
C10 -0.120 0.353 -0.886 15.8 81.7 81.7
C11 -0.305 -0.291 -2.003 157.3 -0.7 -87.7
C12 0.893 -0.377 -2.939 -67.1 55.3 87.3
C13 1.970 0.450 -2.594 61.1 -80.4 -69.2
C14 3.116 0.188 -3.583 43.4 22.3 -8.3
N15 4.087 0.083 -4.272 -70.9 3.8 45.6
C16 2.243 0.977 -1.312 -195.0 -90.7 -79.9
C17 1.127 1.008 -0.540 -22.7 7.8 35.3
H18 -3.910 0.337 -0.833 16.0 37.7 8.9
H19 -4.166 2.124 -1.172 2.9 16.4 -0.8
H20 -1.770 2.503 -0.526 18.9 50.0 -0.7
H21 -1.829 -0.367 -0.014 -26.9 -40.4 7.6
H22 -1.721 1.455 1.959 73.3 -54.4 -31.8
H23 -0.350 0.155 3.258 16.8 -32.8 -58.2
H24 0.143 -1.500 0.714 4.8 -72.3 -188.2
H25 0.253 -3.232 2.638 1.0 -0.5 -10.0
H26 1.814 -2.458 2.390 28.4 -6.6 -9.8
H27 -1.088 -0.862 -2.154 -92.2 -56.8 -24.7
H28 0.762 -0.925 -3.823 9.2 -9.8 -26.3
H29 2.988 1.470 -1.074 168.1 98.3 45.0
H30 1.222 1.588 0.399 -12.2 -16.6 -11.5